Computed forces (±0.009 eV/Å), one bond to hydrogen stretched or pressed. Atoms in the order of the SMILES, hydrogens last

| molecule | bond | relaxed length (Å) | length (Å) | force on H, away from its neighbour (eV/Å) | energy above the relaxed shape (eV) |
| --- | --- | --- | --- | --- | --- |
| CC(C)(C)c1cccc(/C=C\C(N)=O)c1 | C11–H29 | 1.082 | 1.189 | -2.794 | 0.168 |